# Geometry, computed (gas phase, Å, at the energy minimum)

## C1CC[C@@H]2C[C@@H]2SC1, C7H12S

Rotational constants (GHz): 2.302, 1.874, 1.170

20
C1CC[C@@H]2C[C@@H]2SC1
H -0.208 1.120 1.303
H 0.811 -1.947 -0.854
H -2.566 0.832 0.777
C -2.349 0.691 -0.272
C -0.924 0.880 -0.698
H -1.732 -0.984 -1.577
H -3.143 0.965 -0.950
S -1.013 -1.622 0.653
H 0.234 2.407 0.201
C 0.738 -1.821 0.228
C 0.129 1.324 0.285
H 2.274 1.308 0.438
C -1.508 -0.507 -0.632
H -0.775 1.244 -1.707
C 1.487 0.656 0.053
C 1.654 -0.707 0.721
H 1.031 -2.766 0.685
H 2.685 -1.040 0.572
H 1.665 0.563 -1.023
H 1.511 -0.595 1.798

## C1CC[C@@H]2C[C@@H]3CC(N[C@@]45CCNC[C@H]4CC5)C[C@H]3C[C@H]2CC1, C21H36N2

Rotational constants (GHz): 0.722, 0.098, 0.092

59
C1CC[C@@H]2C[C@@H]3CC(N[C@@]45CCNC[C@H]4CC5)C[C@H]3C[C@H]2CC1
H 2.338 -1.249 1.799
H -1.927 -0.748 0.384
H -4.322 2.419 -2.939
H 0.291 -0.083 1.085
H 5.030 -2.798 -0.789
C 5.446 -2.207 0.031
H -2.586 4.281 -1.196
H 5.022 -0.189 -0.556
C 2.339 -1.868 0.890
C -3.497 1.805 -0.974
N -2.161 1.694 -0.376
C 2.934 -3.224 1.277
H -3.804 -0.368 -0.955
H -1.301 -1.425 -1.121
H 3.084 -1.687 -1.103
H -5.250 1.722 2.360
H 4.281 -3.988 2.778
H 2.178 -3.750 1.866
H -1.621 0.619 -2.105
H -5.283 2.903 -0.784
H 3.062 0.780 -1.236
H -4.138 4.707 -1.926
N -5.108 1.805 1.362
C -3.559 3.894 -1.496
H 3.096 -3.831 0.381
H 0.392 1.851 -2.023
H -5.178 -0.256 1.147
C -4.502 0.555 0.872
C 2.488 0.260 -0.465
H -2.541 2.440 -2.938
C 0.253 -0.683 0.166
C 0.174 1.302 -1.107
H 5.816 -4.072 1.014
H -5.263 0.607 -1.157
H 6.466 -1.961 -0.269
H 4.140 -2.252 2.750
C -1.272 0.762 -1.075
C -4.341 3.030 1.071
C 1.046 0.074 -0.890
C -4.297 0.558 -0.652
H 6.304 -2.680 1.948
H 0.830 -2.659 -0.442
C 0.876 -2.033 0.457
H -1.727 2.608 -0.371
C 4.217 -3.131 2.105
H 1.032 -0.530 -1.808
H 2.526 0.882 0.437
H 4.739 -0.478 1.144
C -3.433 2.577 -2.328
C 4.624 -0.922 0.149
H 0.323 -2.559 1.240
H -3.343 3.033 1.525
C 3.138 -1.099 -0.175
C -4.255 3.022 -0.433
H -3.533 0.365 1.345
H -4.905 3.880 1.457
H 0.316 1.985 -0.262
C 5.514 -3.061 1.297
C -1.167 -0.628 -0.384

## C1CC[C@@H]2C[C@@H]3CC(N[C@]45CCNC[C@@H]4CC5)C[C@H]3C[C@H]2CC1, C21H36N2

Rotational constants (GHz): 0.760, 0.097, 0.091

59
C1CC[C@@H]2C[C@@H]3CC(N[C@]45CCNC[C@@H]4CC5)C[C@H]3C[C@H]2CC1
C -3.253 -0.025 3.434
C 4.370 -0.443 -2.621
C 0.833 -0.633 -1.279
N 2.299 -0.610 -1.296
H -0.583 0.901 -1.944
C -2.074 1.649 1.896
C -4.580 2.383 2.022
C -0.425 0.844 0.203
H 3.224 -3.142 -1.048
H -2.799 0.614 4.198
H 3.795 -4.151 -2.364
H 0.101 -2.437 -0.244
H -5.130 3.317 1.889
H -1.159 2.871 0.366
C 5.183 -1.156 -1.572
C 3.713 -3.116 -2.034
H 2.820 0.147 -4.544
H 0.950 1.556 -1.352
H 4.798 -0.947 -0.565
H -1.222 1.771 2.578
H -6.306 1.630 3.063
H 3.647 1.513 -1.911
H 4.769 -0.781 -3.582
C -1.528 1.848 0.476
H 3.183 -2.467 -4.028
H 4.528 1.645 -3.460
C 2.812 -2.338 -3.010
C 3.903 1.008 -2.838
H -2.337 1.719 -0.253
H -5.212 -0.189 4.310
C 2.898 -0.873 -2.608
H -2.851 3.633 1.714
H -5.017 2.198 4.102
H 0.460 -1.131 -2.181
H 1.683 0.881 -3.388
C -2.577 0.208 2.079
H -5.164 -0.430 2.578
H 6.238 -0.882 -1.591
C -1.444 -0.791 1.815
C -0.904 -0.587 0.414
H -4.701 1.825 1.090
H 0.379 1.019 0.931
H -1.723 -0.767 -0.297
H 1.067 -1.343 0.752
H -3.065 -1.055 3.748
C 0.308 -1.387 -0.037
H -0.642 -0.643 2.547
H 2.639 -1.289 -0.631
H 1.798 -2.743 -2.961
C -5.220 1.630 3.188
H -3.331 0.024 1.303
C 2.637 0.371 -3.494
H -3.002 2.983 3.323
H -1.818 -1.810 1.949
C 0.199 0.785 -1.187
C -4.764 0.188 3.388
C -3.107 2.726 2.266
H 5.626 -3.149 -1.341
N 5.076 -2.573 -1.964

## C1CC[C@@H]2C[C@@H]3C[C@@H](N[C@]45CCNC[C@H]4CC5)C[C@H]3C[C@@H]2CC1, C21H36N2

Rotational constants (GHz): 0.698, 0.100, 0.096

59
C1CC[C@@H]2C[C@@H]3C[C@@H](N[C@]45CCNC[C@H]4CC5)C[C@H]3C[C@@H]2CC1
H 1.725 -1.656 -0.213
H -3.882 3.440 -5.004
C -2.321 -0.671 -1.573
C 0.860 -1.453 0.420
C 3.279 0.014 3.376
H -3.734 0.691 -2.384
C -3.159 3.076 -4.271
H 2.407 0.678 3.261
H 3.633 -4.013 1.773
H 3.152 -3.247 3.978
H -0.872 2.548 0.170
C -1.974 0.897 -3.557
C -0.409 -1.931 -0.313
H 3.210 -0.065 5.406
H 1.434 0.621 -0.042
C -2.656 0.694 -2.195
H -0.227 1.964 -1.354
H 3.135 -0.400 1.279
H 1.126 -1.025 4.449
C 3.310 -0.947 2.206
H -3.099 1.709 -0.383
H -3.003 -0.868 -0.738
C -0.901 -0.695 -1.048
C 2.052 -1.580 4.682
C 0.684 0.095 0.556
H -2.443 1.531 -5.561
N 1.055 -2.204 1.648
H -2.241 3.649 -4.436
H -1.449 0.198 0.795
C -2.379 1.838 -1.201
C -3.661 3.400 -2.863
C -0.977 1.759 -0.581
C -2.582 3.241 -1.790
C -2.881 1.605 -4.563
H -2.787 3.920 -0.960
H -4.541 2.797 -2.621
H 5.274 -1.598 1.311
H 0.810 0.417 1.590
H -3.996 4.439 -2.861
C 4.495 -1.913 2.001
H 0.354 -1.936 2.328
H 4.172 0.642 3.369
H -2.488 -1.457 -2.314
H -1.037 1.451 -3.448
C 2.375 -2.205 2.250
H 1.418 -3.424 3.728
H -1.155 -2.231 0.430
C 2.246 -2.714 3.689
H 3.351 -2.899 0.418
H -3.830 1.061 -4.604
H -0.215 -2.793 -0.949
C 3.485 -2.970 1.497
N 3.227 -0.718 4.635
H 4.944 -2.193 2.952
H -0.210 -0.481 -1.875
H -1.634 3.581 -2.221
H -1.703 -0.078 -3.968
H 1.948 -1.978 5.691
C -0.709 0.390 0.005